# Reaction enthalpies from bond strengths (computed, gas phase, 298.15 K, bond dissociation enthalpies in kJ/mol, machine-learned potential, ±2 kJ/mol)

COC(=O)C=CC(=O)O + N -> COC(=O)C=CN + O=CO: ΔH 5.1 kJ/mol
  broken: C-C in COC(=O)C=CC(=O)O 436.2, N-H in N 448.6
  formed: C-N in COC(=O)C=CN 468.1, C-H in O=CO 411.6